**Enthalpies of isomers, calculated (isolated molecules, 298.15 K, ±0.009 eV)**

C6H6F4O:

isomer: enthalpy above the lowest of these (eV)
O=C(/C=C/C(F)(F)F)CCF: 0.000
O=C(/C=C\C(F)(F)F)CCF: 0.221

C4H9BrN2:

CN(/C=C\N)CBr: 0.000
CN(/C=C/N)CBr: 0.079

C8H13F3O:

OC[C@H]1CCCC[C@@H]1C(F)(F)F: 0.000
OC[C@H]1CCCC[C@H]1C(F)(F)F: 0.085

C14H18O3:

O=C(O)[C@H]1C[C@@H](c2ccccc2)CC[C@@H]1CO: 0.000
O=C(O)[C@H]1C[C@@H](c2ccccc2)CC[C@H]1CO: 0.084
O=C(O)[C@H]1C[C@H](c2ccccc2)CC[C@H]1CO: 0.099
O=C(O)[C@H]1C[C@H](c2ccccc2)CC[C@@H]1CO: 0.101